## Conformers, calculated (gas phase, atoms numbered as in the SMILES, hydrogens last, ±0.004 eV)

### CS(=O)(=O)O/C=C/C#N

conformer: shape | ΔE (eV)
- 1: C1-S2-O5-C6 -89°; S2-O5-C6-C7 165° | 0.000
- 2: C1-S2-O5-C6 -179°; S2-O5-C6-C7 0° | 0.070
- 3: C1-S2-O5-C6 -72°; S2-O5-C6-C7 -13° | 0.082
- 4: C1-S2-O5-C6 -119°; S2-O5-C6-C7 -34° | 0.140

### CC(=O)OC/C=N/CC(N)=O

- 1: C1-C2-O4-C5 174°; C2-O4-C5-C6 -71°; O4-C5-C6-N7 4°; C6-N7-C8-C9 -112°; N7-C8-C9-N10 8°; hydrogen bond N10-H···O3 2.17 Å | 0.000
- 2: C1-C2-O4-C5 -180°; C2-O4-C5-C6 -70°; O4-C5-C6-N7 133°; C6-N7-C8-C9 108°; N7-C8-C9-N10 -13°; hydrogen bond N10-H···O3 2.25 Å | 0.060
- 3: C1-C2-O4-C5 -178°; C2-O4-C5-C6 -80°; O4-C5-C6-N7 -128°; C6-N7-C8-C9 -135°; N7-C8-C9-N10 -14° | 0.083
- 4: C1-C2-O4-C5 -179°; C2-O4-C5-C6 -174°; O4-C5-C6-N7 -132°; C6-N7-C8-C9 133°; N7-C8-C9-N10 15° | 0.101